**Bond dissociation enthalpies, calculated (gas phase, 298.15 K, machine-learned potential, ±0.5 kcal/mol)**

c1n[nH]c2c1C1CCCCCC1C2:

bond,radicals formed,bond dissociation enthalpy (kcal/mol)
C-H,[CH]1c2[nH]ncc2C2CCCCCC12 + hydrogen atom ([H]),86.9
C-H,c1n[nH]c2c1[C]1CCCCCC1C2 + hydrogen atom ([H]),87.5
C-H,c1n[nH]c2c1C1CCCCC[C]1C2 + hydrogen atom ([H]),93.4
C-H,[CH]1CCCC2c3cn[nH]c3CC2C1 + hydrogen atom ([H]),96.1
C-H,[CH]1CCCC2Cc3[nH]ncc3C2C1 + hydrogen atom ([H]),96.2
C-H,[CH]1CCCCC2c3cn[nH]c3CC12 + hydrogen atom ([H]),96.5
C-H,[CH]1CCCCC2Cc3[nH]ncc3C12 + hydrogen atom ([H]),97.5
C-H,[CH]1CCC2Cc3[nH]ncc3C2CC1 + hydrogen atom ([H]),97.6
N-H,C1=N[N]C2=C1C1CCCCCC1C2 + hydrogen atom ([H]),103.7
C-H,[c]1n[nH]c2c1C1CCCCCC1C2 + hydrogen atom ([H]),116.4

c1n[nH]c2c1CC2:

bond,radicals formed,bond dissociation enthalpy (kcal/mol)
C-H,[CH]1Cc2cn[nH]c21 + hydrogen atom ([H]),93.1
C-H,[CH]1Cc2[nH]ncc21 + hydrogen atom ([H]),96.4
N-H,C1=N[N]C2=C1CC2 + hydrogen atom ([H]),104.3
C-H,[c]1n[nH]c2c1CC2 + hydrogen atom ([H]),116.3